Torsional profiles, computed (isolated molecules, the rest relaxed at each angle, atoms numbered as in the SMILES, hydrogens last, ±0.1 kcal/mol)

CO[C@H]1CC[C@@H](N)CC1

| C1-O2-C3-C4 angle (degrees) | torsional energy (kcal/mol) |
| --- | --- |
| 0 | 5.9 |
| 30 | 3.9 |
| 60 | 0.9 |
| 90 | 0.4 |
| 120 | 2.1 |
| 150 | 1.0 |
| 180 | 0.0 |
| 210 | 3.0 |
| 240 | 5.3 |
| 270 | 3.9 |
| 300 | 2.3 |
| 330 | 4.3 |

CP(C)C#CCC(F)(F)F

| C5-C6-C7-F8 angle (degrees) | torsional energy (kcal/mol) |
| --- | --- |
| 0 | 3.8 |
| 30 | 1.9 |
| 60 | 0.0 |
| 90 | 1.8 |
| 120 | 3.8 |
| 150 | 1.9 |
| 180 | 0.0 |
| 210 | 1.9 |
| 240 | 3.8 |
| 270 | 1.8 |
| 300 | 0.0 |
| 330 | 1.9 |